**Geometry and vibrations, calculated (isolated molecules, Å, at the energy minimum)**

CC(C)(C)[C@@H]1COC(=O)[C@@H]1S, C8H14O2S

25
CC(C)(C)[C@@H]1COC(=O)[C@@H]1S
C 2.02 0.15 -0.40
C 0.85 -0.17 0.53
C 0.70 -1.69 0.64
C 1.16 0.38 1.92
C -0.40 0.56 0.01
C -1.73 0.24 0.68
O -2.73 0.85 -0.16
C -2.23 1.02 -1.41
O -2.87 1.49 -2.31
C -0.80 0.51 -1.47
S -0.88 -1.17 -2.20
H 2.94 -0.28 -0.01
H 2.16 1.23 -0.49
H 1.86 -0.26 -1.40
H 1.61 -2.10 1.06
H 0.53 -2.17 -0.32
H -0.12 -1.96 1.31
H 0.35 0.16 2.62
H 1.31 1.46 1.90
H 2.07 -0.08 2.31
H -0.22 1.63 0.19
H -1.84 0.67 1.67
H -1.93 -0.83 0.71
H -0.20 1.15 -2.11
H -1.60 -0.78 -3.25

Frequencies (harmonic, cm-1): 47, 83, 157, 186, 195, 214, 232, 265, 274, 298, 300, 315, 347, 382, 428, 512, 546, 592, 679, 694, 767, 812, 862, 906, 944, 952, 955, 963, 1013, 1036, 1052, 1070, 1084, 1142, 1192, 1222, 1238, 1250, 1265, 1286, 1306, 1351, 1374, 1405, 1409, 1416, 1438, 1490, 1490, 1494, 1515, 1518, 1523, 1528, 1842, 2693, 3002, 3025, 3028, 3041, 3075, 3100, 3103, 3106, 3109, 3112, 3130, 3139, 3145
Zero-point energy: 132.5 kcal/mol
Entropy at 298.15 K (vibrations below 60 cm^-1 counted as 60): 443.2 J/(mol K)
Rotational constants (GHz): 1.492, 0.743, 0.615

CSN(C(=O)O)C(F)F, C3H5F2NO2S

14
CSN(C(=O)O)C(F)F
C -1.58 -1.20 -0.78
S -1.33 0.57 -0.59
N 0.17 0.59 0.21
C 1.39 0.52 -0.43
O 2.46 0.60 0.13
O 1.26 0.32 -1.75
C 0.18 0.71 1.63
F -0.49 -0.33 2.18
F -0.46 1.83 2.02
H -1.62 -1.69 0.18
H -0.81 -1.63 -1.42
H -2.55 -1.30 -1.28
H 2.16 0.30 -2.09
H 1.20 0.72 1.99

Frequencies (harmonic, cm-1): 50, 84, 86, 113, 182, 219, 244, 287, 392, 489, 528, 569, 585, 690, 719, 757, 784, 982, 991, 1062, 1115, 1174, 1179, 1238, 1350, 1397, 1418, 1442, 1466, 1492, 1800, 3049, 3142, 3162, 3183, 3799
Zero-point energy: 58.9 kcal/mol
Entropy at 298.15 K (vibrations below 60 cm^-1 counted as 60): 411.0 J/(mol K)
Rotational constants (GHz): 1.545, 1.373, 0.916

CC(=O)C/C=C/C=C/C1CCC1, C11H16O

28
CC(=O)C/C=C/C=C/C1CCC1
C -1.92 -1.49 3.88
C -0.67 -0.82 4.38
O -0.67 -0.11 5.36
C 0.59 -1.05 3.57
C 0.62 -0.10 2.42
C 0.52 -0.47 1.13
C 0.52 0.47 0.02
C 0.41 0.09 -1.26
C 0.40 1.02 -2.42
C 1.34 0.75 -3.62
C 0.22 1.23 -4.56
C -0.78 0.93 -3.43
H -1.85 -2.56 4.05
H -2.02 -1.34 2.80
H -2.79 -1.10 4.40
H 1.44 -0.88 4.23
H 0.61 -2.08 3.20
H 0.70 0.96 2.66
H 0.44 -1.52 0.89
H 0.61 1.52 0.26
H 0.32 -0.97 -1.50
H 0.51 2.05 -2.08
H 1.51 -0.32 -3.73
H 2.30 1.26 -3.63
H 0.30 2.30 -4.75
H 0.10 0.71 -5.51
H -1.62 1.61 -3.28
H -1.15 -0.09 -3.49

Frequencies (harmonic, cm-1): 26, 36, 54, 66, 84, 132, 156, 166, 204, 267, 296, 329, 381, 433, 458, 499, 552, 610, 646, 776, 791, 800, 835, 883, 901, 914, 938, 950, 965, 979, 994, 1017, 1038, 1042, 1088, 1099, 1154, 1164, 1204, 1205, 1231, 1256, 1258, 1261, 1265, 1278, 1284, 1298, 1323, 1327, 1338, 1393, 1402, 1470, 1479, 1482, 1486, 1492, 1517, 1669, 1710, 1776, 3042, 3050, 3054, 3055, 3061, 3069, 3112, 3114, 3116, 3118, 3120, 3133, 3134, 3144, 3152, 3165
Zero-point energy: 152.6 kcal/mol
Entropy at 298.15 K (vibrations below 60 cm^-1 counted as 60): 486.8 J/(mol K)
Rotational constants (GHz): 3.145, 0.245, 0.238

CC(=O)C/C=C/C=C\C1CCC1, C11H16O

28
CC(=O)C/C=C/C=C\C1CCC1
C 1.01 2.74 3.03
C -0.49 2.75 3.16
O -1.06 2.92 4.22
C -1.28 2.50 1.88
C -1.42 1.02 1.68
C -0.88 0.34 0.65
C -1.01 -1.10 0.51
C -0.51 -1.85 -0.49
C 0.27 -1.39 -1.67
C 1.61 -2.11 -1.98
C 1.27 -2.01 -3.48
C -0.21 -1.82 -3.08
H 1.33 1.87 2.45
H 1.46 2.72 4.02
H 1.32 3.63 2.50
H -2.26 2.96 2.00
H -0.77 2.94 1.03
H -1.97 0.48 2.44
H -0.33 0.89 -0.10
H -1.57 -1.60 1.29
H -0.70 -2.92 -0.46
H 0.43 -0.31 -1.65
H 2.53 -1.65 -1.62
H 1.57 -3.14 -1.64
H 1.68 -1.10 -3.92
H 1.52 -2.85 -4.12
H -0.82 -1.12 -3.64
H -0.72 -2.78 -3.02

Frequencies (harmonic, cm-1): 22, 34, 38, 74, 84, 139, 153, 161, 207, 267, 305, 350, 382, 438, 507, 536, 569, 616, 663, 754, 790, 791, 810, 870, 900, 912, 939, 947, 974, 979, 987, 1014, 1039, 1042, 1072, 1101, 1106, 1158, 1197, 1205, 1238, 1254, 1258, 1262, 1270, 1277, 1282, 1293, 1325, 1327, 1359, 1394, 1456, 1470, 1479, 1482, 1486, 1492, 1516, 1658, 1705, 1775, 3041, 3049, 3056, 3059, 3069, 3079, 3111, 3113, 3117, 3121, 3130, 3136, 3148, 3154, 3162, 3164
Zero-point energy: 152.8 kcal/mol
Entropy at 298.15 K (vibrations below 60 cm^-1 counted as 60): 484.2 J/(mol K)
Rotational constants (GHz): 2.370, 0.288, 0.275

CC(=O)COC(=O)c1cccc(C=O)c1, C11H10O4

25
CC(=O)COC(=O)c1cccc(C=O)c1
C -4.57 0.75 -0.76
C -3.26 0.08 -0.44
O -2.97 -0.33 0.65
C -2.30 -0.04 -1.61
O -1.03 -0.51 -1.21
C -0.31 0.40 -0.51
O -0.67 1.53 -0.35
C 0.96 -0.17 0.00
C 1.31 -1.50 -0.18
C 2.52 -1.99 0.32
C 3.37 -1.14 1.01
C 3.02 0.20 1.20
C 3.91 1.11 1.94
O 4.98 0.79 2.40
C 1.81 0.68 0.70
H -4.99 0.36 -1.69
H -4.40 1.82 -0.90
H -5.27 0.60 0.06
H -2.22 0.93 -2.12
H -2.69 -0.78 -2.32
H 0.64 -2.16 -0.71
H 2.78 -3.02 0.18
H 4.31 -1.49 1.41
H 3.54 2.15 2.04
H 1.53 1.72 0.84

Frequencies (harmonic, cm-1): 26, 35, 47, 89, 106, 117, 128, 176, 219, 234, 279, 293, 337, 418, 427, 429, 457, 491, 514, 625, 656, 691, 719, 758, 795, 830, 840, 876, 914, 938, 966, 975, 1014, 1016, 1026, 1067, 1102, 1107, 1147, 1181, 1202, 1228, 1304, 1318, 1328, 1350, 1391, 1408, 1410, 1463, 1475, 1479, 1487, 1521, 1634, 1657, 1758, 1782, 1804, 2941, 3044, 3069, 3114, 3126, 3166, 3191, 3196, 3210, 3225
Zero-point energy: 119.1 kcal/mol
Entropy at 298.15 K (vibrations below 60 cm^-1 counted as 60): 500.3 J/(mol K)
Rotational constants (GHz): 1.683, 0.263, 0.244

CN(C)[C@@H]1CCC=C1[S@@](C)=O, C8H15NOS

26
CN(C)[C@@H]1CCC=C1[S@@](C)=O
C 0.68 1.63 0.20
N 0.03 0.92 -0.88
C -0.73 1.84 -1.71
C -0.81 -0.20 -0.43
C -1.84 0.11 0.69
C -1.26 -0.45 2.00
C -0.24 -1.44 1.52
C 0.01 -1.29 0.22
S 1.07 -2.41 -0.67
C 2.41 -1.26 -0.99
O 1.58 -3.39 0.32
H -0.02 2.18 0.84
H 1.24 0.93 0.82
H 1.38 2.35 -0.22
H -1.19 1.30 -2.54
H -0.06 2.59 -2.12
H -1.53 2.36 -1.15
H -1.31 -0.57 -1.32
H -2.07 1.18 0.74
H -2.77 -0.41 0.45
H -0.79 0.32 2.61
H -2.03 -0.92 2.61
H 0.24 -2.19 2.14
H 2.01 -0.39 -1.51
H 2.84 -0.98 -0.03
H 3.14 -1.79 -1.59

Frequencies (harmonic, cm-1): 58, 95, 114, 143, 173, 212, 247, 251, 259, 267, 279, 309, 352, 382, 419, 505, 521, 584, 696, 705, 775, 853, 871, 896, 936, 956, 965, 983, 1020, 1034, 1067, 1071, 1098, 1119, 1122, 1175, 1194, 1226, 1237, 1263, 1298, 1311, 1325, 1330, 1351, 1402, 1442, 1458, 1468, 1472, 1481, 1492, 1498, 1509, 1511, 1525, 1664, 2954, 2961, 3035, 3037, 3047, 3067, 3074, 3078, 3086, 3114, 3121, 3126, 3148, 3157, 3211
Zero-point energy: 140.4 kcal/mol
Entropy at 298.15 K (vibrations below 60 cm^-1 counted as 60): 450.0 J/(mol K)
Rotational constants (GHz): 1.412, 0.772, 0.594